Conformers (computed, isolated molecules, atoms numbered as in the SMILES, hydrogens last, ±0.1 kcal/mol):

FC(F)[C@@H]1CNC[C@H]1C#Cc1ncccn1:

| conformer | shape | energy above the lowest (kcal/mol) |
| --- | --- | --- |
| 1 | F1-C2-C4-C5 56° | 0.00 |
| 2 | F1-C2-C4-C5 65° | 0.24 |
| 3 | F1-C2-C4-C5 175° | 0.38 |
| 4 | F1-C2-C4-C5 -61° | 1.66 |
| 5 | F1-C2-C4-C5 177° | 2.05 |

CC(=O)C(O)(O)CCl:

| conformer | shape | energy above the lowest (kcal/mol) |
| --- | --- | --- |
| 1 | C1-C2-C4-O5 63°; C2-C4-O5-H12 100°; C2-C4-O6-H13 -3°; C2-C4-C7-Cl8 -52°; hydrogen bond O6-H···O3 1.94 Å | 0.00 |
| 2 | C1-C2-C4-O5 62°; C2-C4-O5-H12 178°; C2-C4-O6-H13 -16°; C2-C4-C7-Cl8 175°; hydrogen bond O6-H···O3 2.00 Å | 1.48 |
| 3 | C1-C2-C4-O5 -59°; C2-C4-O5-H12 -167°; C2-C4-O6-H13 167°; C2-C4-C7-Cl8 180° | 1.75 |
| 4 | C1-C2-C4-O5 53°; C2-C4-O5-H12 96°; C2-C4-O6-H13 2°; C2-C4-C7-Cl8 68°; hydrogen bond O6-H···O3 1.90 Å | 2.48 |
| 5 | C1-C2-C4-O5 57°; C2-C4-O5-H12 165°; C2-C4-O6-H13 81°; C2-C4-C7-Cl8 -170° | 2.51 |

CSN1C[C@@H](C2CC2)CC1=O:

| conformer | shape | energy above the lowest (kcal/mol) |
| --- | --- | --- |
| 1 | C1-S2-N3-C4 -95°; C4-C5-C6-C7 -155° | 0.00 |
| 2 | C1-S2-N3-C4 97°; C4-C5-C6-C7 -88° | 0.17 |
| 3 | C1-S2-N3-C4 -95°; C4-C5-C6-C7 77° | 0.94 |
| 4 | C1-S2-N3-C4 98°; C4-C5-C6-C7 160° | 1.13 |
| 5 | C1-S2-N3-C4 -95°; C4-C5-C6-C7 45° | 1.19 |